Bonds broken and formed (calculated, isolated molecules, 298.15 K, bond dissociation enthalpies in kJ/mol, ±3 kJ/mol):

CCc1cccc(CCNC(C)=O)c1 + C -> CNC(C)=O + CCc1cccc(CC)c1: ΔH 26 kJ/mol
  broken: N-C in CCc1cccc(CCNC(C)=O)c1 408, C-H in C 438
  formed: N-C in CNC(C)=O 394, C-H in CCc1cccc(CC)c1 426